# Electron affinities of radicals (calculated, gas phase, 298.15 K, from a machine-learned potential, ±0.03 eV)

radical: anion; electron affinity (eV)
CCCOC(=Cc1ncns1)c1nc([S])sc1O: CCCOC(=Cc1ncns1)c1nc([S-])sc1O; 3.027
CCCOC(=Cc1ncns1)c1nc(S)sc1[O]: CCCOC(=Cc1ncns1)c1nc(S)sc1[O-]; 3.029